# Calculated proton affinities of N#CCCC(F)(F)F (isolated molecules, 298.15 K, ±0.02 eV)

ion formed	atom	proton affinity (eV)
[NH+]#CCCC(F)(F)F	N	7.988